Geometry, computed (isolated molecules, Å, at the energy minimum)

CC(C)(CC(=O)O)Oc1nc(C(F)(F)F)nc(/C=N\O)c1/C=N/O, C12H13F3N4O5

Rotational constants (GHz): 0.258, 0.204, 0.137

37
CC(C)(CC(=O)O)Oc1nc(C(F)(F)F)nc(/C=N\O)c1/C=N/O C12H13F3N4O5
C 0.943 0.672 -2.881
C 0.938 -0.582 -2.023
C 0.676 -1.811 -2.876
C 2.259 -0.724 -1.253
C 2.229 -1.861 -0.269
O 1.581 -1.876 0.746
O 3.008 -2.893 -0.646
O -0.204 -0.585 -1.117
C -0.310 0.239 -0.082
N 0.499 1.277 0.046
C 0.277 2.045 1.106
C 1.213 3.236 1.224
F 1.012 3.917 2.342
F 1.037 4.067 0.194
F 2.484 2.833 1.204
N -0.643 1.898 2.028
C -1.473 0.830 1.912
C -2.454 0.640 2.978
N -2.682 1.375 4.018
O -1.961 2.510 4.212
C -1.346 -0.051 0.836
C -2.129 -1.266 0.602
N -3.362 -1.339 0.930
O -3.871 -2.593 0.602
H -0.029 0.789 -3.357
H 1.696 0.565 -3.661
H 1.164 1.557 -2.293
H 0.632 -2.710 -2.263
H -0.272 -1.702 -3.399
H 1.472 -1.928 -3.610
H 3.050 -0.890 -1.982
H 2.463 0.190 -0.703
H 2.927 -3.563 0.045
H -3.095 -0.224 2.916
H -1.304 2.586 3.486
H -1.638 -2.099 0.111
H -4.789 -2.527 0.877

CNc1ccccc1/C(O)=N\OB(O)O/C=N/c1ccccc1, C15H16BN3O4

Rotational constants (GHz): 0.631, 0.091, 0.086

39
CNc1ccccc1/C(O)=N\OB(O)O/C=N/c1ccccc1 C15H16BN3O4
C -0.564 1.868 3.578
N -0.368 0.448 3.380
C -1.437 -0.416 3.513
C -2.658 0.014 4.053
C -3.704 -0.872 4.262
C -3.570 -2.219 3.947
C -2.366 -2.662 3.421
C -1.310 -1.783 3.184
C -0.062 -2.373 2.665
O 0.336 -3.471 3.343
N 0.673 -2.050 1.665
O 0.141 -0.933 0.980
B 0.689 -0.738 -0.261
O 1.585 -1.543 -0.838
O 0.172 0.431 -0.842
C 0.536 0.880 -2.047
N 1.389 0.303 -2.790
C 1.713 0.924 -4.018
C 1.768 0.133 -5.165
C 2.087 0.706 -6.388
C 2.372 2.066 -6.475
C 2.341 2.849 -5.328
C 2.015 2.283 -4.100
H 0.370 2.374 3.348
H -0.809 2.077 4.618
H -1.354 2.286 2.945
H 0.211 0.231 2.586
H -2.788 1.053 4.313
H -4.631 -0.502 4.676
H -4.382 -2.910 4.112
H -2.227 -3.708 3.186
H 1.104 -3.821 2.873
H 1.817 -1.178 -1.711
H 0.010 1.792 -2.320
H 1.552 -0.923 -5.084
H 2.118 0.089 -7.275
H 2.629 2.507 -7.427
H 2.580 3.902 -5.383
H 2.023 2.885 -3.201

COB(O)c1oc(C)c([C@H](N)C(=O)OC)c1C(=O)O, C10H14BNO7

Rotational constants (GHz): 0.636, 0.247, 0.199

33
COB(O)c1oc(C)c([C@H](N)C(=O)OC)c1C(=O)O C10H14BNO7
C 3.437 3.317 -1.999
O 2.371 2.530 -1.477
B 2.436 1.191 -1.586
O 3.495 0.606 -2.216
C 1.282 0.277 -1.047
O 1.340 -0.999 -1.551
C 0.278 -1.705 -1.072
C 0.194 -3.121 -1.502
C -0.484 -0.918 -0.271
C -1.763 -1.314 0.410
N -2.979 -0.753 -0.164
C -1.657 -1.035 1.904
O -0.612 -1.068 2.506
O -2.837 -0.805 2.473
C -2.765 -0.526 3.875
C 0.175 0.362 -0.246
C -0.300 1.502 0.547
O -1.438 1.610 0.948
O 0.644 2.409 0.816
H 3.155 4.357 -1.878
H 3.599 3.099 -3.053
H 4.359 3.121 -1.455
H 3.410 -0.348 -2.253
H 1.062 -3.681 -1.156
H -0.699 -3.588 -1.095
H 0.155 -3.192 -2.589
H -1.845 -2.403 0.344
H -2.972 0.249 -0.017
H -2.973 -0.911 -1.163
H -2.327 -1.366 4.407
H -3.789 -0.362 4.189
H -2.161 0.361 4.046
H 0.209 3.103 1.327

OB(O)[C@]12CCC[C@H]1CC2, C7H13BO2

Rotational constants (GHz): 2.069, 1.115, 0.946

23
OB(O)[C@]12CCC[C@H]1CC2 C7H13BO2
O 1.350 -2.605 -1.076
B 0.558 -1.955 -0.169
O -0.124 -2.721 0.731
C 0.374 -0.398 -0.096
C 0.768 0.191 1.270
C -0.120 1.427 1.437
C -1.464 0.953 0.886
C -1.096 0.130 -0.344
C -0.589 0.949 -1.553
C 0.858 0.471 -1.291
H 1.804 -2.000 -1.663
H 0.050 -3.656 0.607
H 1.835 0.417 1.321
H 0.538 -0.527 2.060
H -0.177 1.772 2.468
H 0.265 2.253 0.834
H -1.952 0.311 1.622
H -2.146 1.771 0.647
H -1.848 -0.619 -0.584
H -0.743 2.024 -1.461
H -0.994 0.624 -2.509
H 1.298 -0.073 -2.130
H 1.554 1.260 -1.006